Enthalpies of homolysis of COc1ccc(C(F)(F)F)cn1 (calculated, isolated molecules, 298.15 K, from a machine-learned potential, ±2 kJ/mol):

bond: radicals formed; enthalpy of homolysis (kJ/mol)
- C-F: COc1ccc([C](F)F)cn1 + [F] (fluorine atom); 503
- C-H: COc1[c]cc(C(F)(F)F)cn1 + [H] (hydrogen atom); 482
- C-H: COc1c[c]c(C(F)(F)F)cn1 + [H] (hydrogen atom); 476
- C-C: COc1cc[c]cn1 + F[C](F)F; 469
- C-H: COc1ccc(C(F)(F)F)[c]n1 + [H] (hydrogen atom); 456
- C-O: C[O] (methoxy radical) + FC(F)(F)c1cc[c]nc1; 443
- C-H: [CH2]Oc1ccc(C(F)(F)F)cn1 + [H] (hydrogen atom); 413
- C-O: [CH3] (methyl radical) + [O]c1ccc(C(F)(F)F)cn1; 321